# Isomers, computed (gas phase, 298.15 K, ±0.01 eV)

## C12H11NO2

isomer: enthalpy above the lowest of these (eV)
C#CC[C@@H](O)/C=C\C(=O)c1ccncc1: 0.000
C#CC[C@@H](O)/C=C/C(=O)c1ccncc1: 0.002

## C12H21F

CC(C)[C@@H]1CC[C@H](F)[C@H](C2CC2)C1: 0.000
CC(C)[C@@H]1CC[C@@H](F)[C@H](C2CC2)C1: 0.013
CC(C)[C@@H]1CC[C@H](F)[C@@H](C2CC2)C1: 0.040
CC(C)[C@@H]1CC[C@@H](F)[C@@H](C2CC2)C1: 0.085

## C6H10S

C/C(=C\S)C1CC1: 0.000
C/C(=C/S)C1CC1: 0.022